Calculated dissociation curves (isolated molecules, molecules kept rigid in the shapes that they have in contact, zero with the same shapes far apart, ±0.004 eV):

**O=CC(=O)CO and CBr, C···Br**

distance (Å),energy (eV)
2.94,-0.118
3.14,-0.210
3.34,-0.230
3.54,-0.217
3.74,-0.190
4.04,-0.146
4.34,-0.109
4.84,-0.066
5.34,-0.040
6.34,-0.016
7.34,-0.008
9.34,-0.003

**O=C=C/C=C/[SiH3] and COC, C···O**

distance (Å),energy (eV)
2.79,-0.094
2.99,-0.176
3.19,-0.195
3.39,-0.185
3.59,-0.164
3.89,-0.130
4.19,-0.099
4.69,-0.063
5.19,-0.041
6.19,-0.019
7.19,-0.010
9.19,-0.004